## Computed tautomers (isolated molecules, 298.15 K, ±1.9 kJ/mol)

tautomer A,tautomer B,ΔH (A to B) (kJ/mol),ΔG (A to B) (kJ/mol),B at equilibrium (%)
CS(=O)(=O)c1cnc(Cl)[nH]1,CS(=O)(=O)c1c[nH]c(Cl)n1,6.2,6.2,8
N=C(O)c1ccc(CN)s1,NCc1ccc(C(N)=O)s1,-49.0,-50.8,>99
C=C(O)OC(N)CCN,CC(=O)OC(N)CCN,-107.6,-113.4,>99
C=CC1CCCC(=[N+]([O-])O)C1,C=CC1CCCC([N+](=O)[O-])C1,-48.7,-52.0,>99
C=C(O)Oc1c[nH]c2cc(C)ccc12,CC(=O)Oc1c[nH]c2cc(C)ccc12,-114.7,-116.2,>99
OC=C1CC(=C(O)O)CO1,O=CC1CC(C(=O)O)CO1,-127.8,-124.0,>99
O=CC1CC(=C(O)O)CO1,O=CC1CC(C(=O)O)CO1,-105.7,-101.5,>99
O=C(O)C1COC(=CO)C1,O=CC1CC(C(=O)O)CO1,-20.3,-19.2,>99
C=C(O)c1ccc2ccc(C#N)nc2c1,CC(=O)c1ccc2ccc(C#N)nc2c1,-49.9,-51.6,>99